Calculated acidities (gas phase, 298.15 K, machine-learned potential, ±0.4 kcal/mol)

**CC1C(=O)NC1c1ccc(Cl)cc1**

ion formed: atom | deprotonation enthalpy (kcal/mol)
- CC1C(=O)[N-]C1c1ccc(Cl)cc1: N | 350.1
- C[C-]1C(=O)NC1c1ccc(Cl)cc1: C | 366.7

**CC1CNC1=O**

- CC1C[N-]C1=O: N | 359.7
- C[C-]1CNC1=O: C | 376.9

**CC1NC(=O)C1CF**

- CC1[N-]C(=O)C1CF: N | 352.4
- CC1NC(=O)[C-]1CF: C | 363.2

**CC1NC(=O)C1F**

- CC1[N-]C(=O)C1F: N | 350.5
- CC1NC(=O)[C-]1F: C | 372.3